**Bond dissociation enthalpies (calculated, isolated molecules, 298.15 K, ±2 kJ/mol)**

CC1CC(N)CCCN1:

bond: radicals formed, bond dissociation enthalpy (kJ/mol)
C-H: [CH2]C1CC(N)CCCN1 + [H], 428
N-H: CC1CC([NH])CCCN1 + [H], 417
C-H: CC1CC(N)[CH]CCN1 + [H], 406
C-H: CC1[CH]C(N)CCCN1 + [H], 404
C-H: CC1CC(N)C[CH]CN1 + [H], 402
N-H: CC1CC(N)CCC[N]1 + [H], 393
C-H: CC1CC(N)CC[CH]N1 + [H], 376
C-H: CC1C[C](N)CCCN1 + [H], 376
C-H: C[C]1CC(N)CCCN1 + [H], 373
C-N: CC1C[CH]CCCN1 + [NH2], 354
C-C: [CH3] + NC1C[CH]NCCC1, 337

CSC1CCNCC1:

C-H: CSC1[CH]CNCC1 + [H], 417
N-H: CSC1CC[N]CC1 + [H], 398
C-H: [CH2]SC1CCNCC1 + [H], 388
C-H: CS[C]1CCNCC1 + [H], 385
C-H: CSC1C[CH]NCC1 + [H], 382
C-S: [CH3] + [S]C1CCNCC1, 306
C-S: C[S] + [CH]1CCNCC1, 302